Bonds broken and formed (computed, isolated molecules, 298.15 K, bond dissociation enthalpies in kcal/mol, machine-learned potential, ±0.5 kcal/mol)

O=C(O)C1CCCCC1O + BrBr (bromine) → Br (hydrogen bromide) + O=C(O)C1CC(Br)CCC1O; broken H-C in O=C(O)C1CCCCC1O 99.4, Br-Br in BrBr (bromine) 46.0; formed H-Br in Br (hydrogen bromide) 87.2, C-Br in O=C(O)C1CC(Br)CCC1O 69.9; ΔH 145.4 - 157.1 = -11.7 kcal/mol